**Bond strengths (calculated, isolated molecules, 298.15 K, ±0.5 kcal/mol)**

CC(=O)Oc1ccc(C=O)nn1:

bond  radicals formed                 bond dissociation enthalpy (kcal/mol)
C-C   [CH3] + O=[C]Oc1ccc(C=O)nn1     93.7
C-O   C[C]=O + [O]c1ccc(C=O)nn1       83.5
C-O   CC([O])=O + O=Cc1cc[c]nn1       99.2
C-C   CC(=O)Oc1cc[c]nn1 + [CH]=O      95.5
C-H   [CH2]C(=O)Oc1ccc(C=O)nn1 + [H]  98.6
C-H   CC(=O)Oc1[c]cc(C=O)nn1 + [H]    112.8
C-H   CC(=O)Oc1c[c]c(C=O)nn1 + [H]    114.2
C-H   CC(=O)Oc1ccc([C]=O)nn1 + [H]    94.1

C=Cc1ccc(NC(C)=O)nn1:

bond  radicals formed                 bond dissociation enthalpy (kcal/mol)
C-C   [CH]=C + CC(=O)Nc1cc[c]nn1      114.7
C-N   C=Cc1cc[c]nn1 + CC([NH])=O      112.5
C-N   C=Cc1ccc([NH])nn1 + C[C]=O      86.6
C-C   C=Cc1ccc(N[C]=O)nn1 + [CH3]     89.3
C-H   [CH]=Cc1ccc(NC(C)=O)nn1 + [H]   110.8
C-H   C=[C]c1ccc(NC(C)=O)nn1 + [H]    106.4
C-H   C=Cc1[c]cc(NC(C)=O)nn1 + [H]    110.9
C-H   C=Cc1c[c]c(NC(C)=O)nn1 + [H]    112.8
N-H   C=Cc1ccc([N]C(C)=O)nn1 + [H]    104.4
C-H   [CH2]C(=O)Nc1ccc(C=C)nn1 + [H]  98.2

Cc1ccc(C=CC(C=O)C2CCC2)cc1:

bond  radicals formed                       bond dissociation enthalpy (kcal/mol)
C-C   [CH3] + O=CC(C=Cc1cc[c]cc1)C1CCC1     103.7
C-C   Cc1cc[c]cc1 + [CH]=CC(C=O)C1CCC1      117.5
C-C   [CH]=Cc1ccc(C)cc1 + O=C[CH]C1CCC1     90.7
C-C   Cc1ccc(C=C[CH]C2CCC2)cc1 + [CH]=O     64.3
C-C   Cc1ccc(C=C[CH]C=O)cc1 + [CH]1CCC1     66.2
C-H   [CH2]c1ccc(C=CC(C=O)C2CCC2)cc1 + [H]  88.1
C-H   Cc1[c]cc(C=CC(C=O)C2CCC2)cc1 + [H]    112.5
C-H   Cc1c[c]c(C=CC(C=O)C2CCC2)cc1 + [H]    112.0
C-H   Cc1ccc([C]=CC(C=O)C2CCC2)cc1 + [H]    103.8
C-H   Cc1ccc(C=[C]C(C=O)C2CCC2)cc1 + [H]    108.7
C-H   Cc1ccc(C=C[C](C=O)C2CCC2)cc1 + [H]    75.4
C-H   Cc1ccc(C=CC([C]=O)C2CCC2)cc1 + [H]    89.2
C-H   Cc1ccc(C=CC(C=O)[C]2CCC2)cc1 + [H]    99.0
C-H   Cc1ccc(C=CC(C=O)C2[CH]CC2)cc1 + [H]   100.4
C-H   Cc1ccc(C=CC(C=O)C2C[CH]C2)cc1 + [H]   100.0